Computed positions (Å), relaxed molecules. Atoms in the order of the SMILES, hydrogens last

atom,x (Å),y (Å),z (Å)
C1,-1.346,1.703,0.291
S2,-1.584,0.228,-0.715
C3,-0.744,-0.971,0.342
O4,0.612,-0.709,0.599
B5,1.573,-0.703,-0.398
O6,1.306,-0.640,-1.727
O7,2.877,-0.759,-0.013
H8,-0.288,1.893,0.446
H9,-1.788,2.533,-0.254
H10,-1.852,1.591,1.247
H11,-1.244,-0.997,1.307
H12,-0.876,-1.932,-0.156
H13,0.398,-0.372,-1.902
H14,2.957,-0.865,0.935

Bonds of each atom but hydrogen, with their lengths:
C1: S2 1.801, H8 1.086, H9 1.087, H10 1.087
S2: C1 1.801, C3 1.806
C3: S2 1.806, O4 1.405, H11 1.087, H12 1.090
O4: C3 1.405, B5 1.385
B5: O4 1.385, O6 1.357, O7 1.361
O6: B5 1.357, H13 0.963
O7: B5 1.361, H14 0.957

SMILES: CSCOB(O)O

atom,x (Å),y (Å),z (Å)
C1,3.567,1.888,-2.102
N2,3.045,1.346,-0.860
C3,3.617,0.056,-0.552
C4,1.642,1.416,-0.791
C5,0.831,0.446,-0.332
N6,-0.542,0.575,-0.093
C7,-1.157,1.789,-0.576
C8,-1.330,-0.638,-0.282
C9,-1.921,-1.207,1.014
C10,-2.752,-2.434,0.652
C11,-2.806,-0.168,1.695
C12,-0.790,-1.608,1.956
H13,4.648,1.988,-2.028
H14,3.330,1.253,-2.967
H15,3.141,2.875,-2.274
H16,3.351,-0.234,0.464
H17,4.701,0.127,-0.619
H18,3.274,-0.731,-1.241
H19,1.246,2.378,-1.087
H20,1.231,-0.515,-0.043
H21,-0.701,2.655,-0.097
H22,-1.057,1.905,-1.665
H23,-2.214,1.781,-0.323
H24,-2.145,-0.429,-0.984
H25,-0.710,-1.408,-0.749
H26,-3.578,-2.167,-0.008
H27,-3.171,-2.890,1.551
H28,-2.142,-3.185,0.147
H29,-3.227,-0.574,2.615
H30,-2.229,0.722,1.948
H31,-3.635,0.127,1.049
H32,-0.167,-2.385,1.506
H33,-1.191,-1.999,2.892
H34,-0.159,-0.750,2.187

Bonds of each atom but hydrogen, with their lengths:
C1: N2 1.452, H13 1.088, H14 1.099, H15 1.089
N2: C1 1.452, C3 1.444, C4 1.406
C3: N2 1.444, H16 1.090, H17 1.088, H18 1.101
C4: N2 1.406, C5 1.345, H19 1.082
C5: C4 1.345, N6 1.400, H20 1.080
N6: C5 1.400, C7 1.444, C8 1.459
C7: N6 1.444, H21 1.090, H22 1.100, H23 1.087
C8: N6 1.459, C9 1.534, H24 1.096, H25 1.093
C9: C8 1.534, C10 1.525, C11 1.525, C12 1.526
C10: C9 1.525, H26 1.090, H27 1.092, H28 1.091
C11: C9 1.525, H29 1.090, H30 1.090, H31 1.092
C12: C9 1.526, H32 1.093, H33 1.091, H34 1.090

Double bond: C4=C5

SMILES: CN(C)/C=C/N(C)CC(C)(C)C

atom,x (Å),y (Å),z (Å)
C1,-1.613,-0.863,-0.381
O2,-0.665,0.199,-0.242
C3,0.584,-0.127,0.057
S4,1.180,-1.632,0.217
C5,1.418,1.113,0.219
Cl6,0.895,2.024,1.661
H7,-2.551,-0.376,-0.617
H8,-1.682,-1.419,0.551
H9,-1.306,-1.536,-1.178
H10,1.285,1.768,-0.638
H11,2.457,0.848,0.353

Bonds of each atom but hydrogen, with their lengths:
C1: O2 1.430, H7 1.083, H8 1.087, H9 1.087
O2: C1 1.430, C3 1.325
C3: O2 1.325, S4 1.627, C5 1.503
S4: C3 1.627
C5: C3 1.503, Cl6 1.784, H10 1.087, H11 1.081
Cl6: C5 1.784

Double bond: C3=S4

SMILES: COC(=S)CCl

atom,x (Å),y (Å),z (Å)
C1,2.062,-1.250,0.560
C2,2.016,-0.199,-0.505
O3,2.345,-0.390,-1.654
C4,1.425,1.148,-0.144
C5,0.148,1.528,-0.835
C6,-0.946,0.541,-0.502
C7,-1.609,0.623,0.723
C8,-2.581,-0.308,1.063
C9,-2.898,-1.339,0.183
C10,-2.238,-1.431,-1.036
C11,-1.266,-0.494,-1.376
N12,1.941,1.979,0.675
O13,3.140,1.484,1.223
H14,1.034,-1.507,0.823
H15,2.548,-0.861,1.453
H16,2.577,-2.129,0.186
H17,0.332,1.527,-1.910
H18,-0.122,2.536,-0.526
H19,-1.357,1.422,1.411
H20,-3.093,-0.230,2.012
H21,-3.655,-2.063,0.447
H22,-2.478,-2.229,-1.724
H23,-0.748,-0.570,-2.324
H24,3.424,2.212,1.779

Bonds of each atom but hydrogen, with their lengths:
C1: C2 1.497, H14 1.092, H15 1.089, H16 1.085
C2: C1 1.497, O3 1.210, C4 1.515
O3: C2 1.210
C4: C2 1.515, C5 1.501, N12 1.276
C5: C4 1.501, C6 1.511, H17 1.091, H18 1.088
C6: C5 1.511, C7 1.395, C11 1.392
C7: C6 1.395, C8 1.388, H19 1.084
C8: C7 1.388, C9 1.392, H20 1.081
C9: C8 1.392, C10 1.389, H21 1.080
C10: C9 1.389, C11 1.392, H22 1.081
C11: C6 1.392, C10 1.392, H23 1.083
N12: C4 1.276, O13 1.408
O13: N12 1.408, H24 0.959

Double bonds: C2=O3, C4=N12
Aromatic bonds: C6:C7, C6:C11, C7:C8, C8:C9, C9:C10, C10:C11

SMILES: CC(=O)/C(Cc1ccccc1)=N\O

atom,x (Å),y (Å),z (Å)
F1,2.303,1.878,2.789
C2,1.295,1.249,3.359
F3,0.483,2.149,3.911
F4,1.769,0.493,4.351
O5,0.676,0.518,2.411
C6,-0.419,-0.217,2.842
C7,-1.251,-0.813,1.989
C8,-1.259,-0.834,0.525
C9,-2.346,-1.454,-0.104
C10,-2.422,-1.508,-1.486
C11,-1.415,-0.945,-2.263
C12,-0.321,-0.323,-1.662
C13,0.739,0.275,-2.510
C14,1.425,1.551,-2.089
C15,2.181,0.259,-2.067
C16,-0.253,-0.276,-0.270
H17,-0.535,-0.286,3.912
H18,-2.050,-1.360,2.470
H19,-3.130,-1.892,0.499
H20,-3.266,-1.988,-1.962
H21,-1.477,-0.986,-3.343
H22,0.572,0.160,-3.572
H23,1.663,2.268,-2.859
H24,1.122,1.975,-1.144
H25,2.390,-0.188,-1.107
H26,2.933,0.095,-2.823
H27,0.591,0.200,0.205

Bonds of each atom but hydrogen, with their lengths:
F1: C2 1.318
C2: F1 1.318, F3 1.332, F4 1.334, O5 1.348
F3: C2 1.332
F4: C2 1.334
O5: C2 1.348, C6 1.387
C6: O5 1.387, C7 1.332, H17 1.078
C7: C6 1.332, C8 1.464, H18 1.081
C8: C7 1.464, C9 1.401, C16 1.398
C9: C8 1.401, C10 1.385, H19 1.082
C10: C9 1.385, C11 1.391, H20 1.081
C11: C10 1.391, C12 1.395, H21 1.083
C12: C11 1.395, C13 1.483, C16 1.394
C13: C12 1.483, C14 1.509, C15 1.509, H22 1.081
C14: C13 1.509, C15 1.497, H23 1.079, H24 1.079
C15: C13 1.509, C14 1.497, H25 1.079, H26 1.079
C16: C8 1.398, C12 1.394, H27 1.079

Double bond: C6=C7
Aromatic bonds: C8:C9, C8:C16, C9:C10, C10:C11, C11:C12, C12:C16

SMILES: FC(F)(F)O/C=C\c1cccc(C2CC2)c1

atom,x (Å),y (Å),z (Å)
C1,-0.340,-2.367,3.528
C2,-0.605,-1.817,2.155
C3,-1.107,-0.530,1.981
C4,-1.365,-0.026,0.709
C5,-1.127,-0.808,-0.417
C6,-1.374,-0.274,-1.794
O7,-0.137,0.152,-2.422
C8,0.276,1.358,-2.063
O9,-0.308,2.147,-1.365
O10,1.475,1.574,-2.617
C11,2.009,2.862,-2.319
C12,2.383,2.993,-0.858
O13,2.810,4.020,-0.401
C14,-0.626,-2.100,-0.248
C15,-0.367,-2.595,1.020
H16,-1.083,-3.119,3.794
H17,-0.374,-1.581,4.279
H18,0.639,-2.843,3.576
H19,-1.294,0.090,2.848
H20,-1.738,0.981,0.588
H21,-2.064,0.566,-1.779
H22,-1.743,-1.048,-2.459
H23,1.305,3.649,-2.581
H24,2.905,2.952,-2.926
H25,2.263,2.081,-0.248
H26,-0.435,-2.716,-1.118
H27,0.024,-3.598,1.135

Bonds of each atom but hydrogen, with their lengths:
C1: C2 1.503, H16 1.090, H17 1.088, H18 1.090
C2: C1 1.503, C3 1.392, C15 1.396
C3: C2 1.392, C4 1.392, H19 1.082
C4: C3 1.392, C5 1.391, H20 1.081
C5: C4 1.391, C6 1.497, C14 1.396
C6: C5 1.497, O7 1.451, H21 1.087, H22 1.085
O7: C6 1.451, C8 1.324
C8: O7 1.324, O9 1.204, O10 1.338
O9: C8 1.204
O10: C8 1.338, C11 1.426
C11: O10 1.426, C12 1.514, H23 1.088, H24 1.086
C12: C11 1.514, O13 1.202, H25 1.104
O13: C12 1.202
C14: C5 1.396, C15 1.386, H26 1.083
C15: C2 1.396, C14 1.386, H27 1.083

Double bonds: C8=O9, C12=O13
Aromatic bonds: C2:C3, C2:C15, C3:C4, C4:C5, C5:C14, C14:C15

SMILES: Cc1ccc(COC(=O)OCC=O)cc1